A distorted molecule: calculated positions (Å) and forces (eV/Å, ±0.009); atoms in the order of the SMILES, hydrogens last

## COC/C=C/C=C\C=C\C(F)F

Energy above the relaxed shape: 10.53 eV

24
positions, forces
C -0.57 2.11 3.32 -5.14 -1.81 4.45
O -2.08 1.82 2.96 2.01 9.26 6.90
C -2.21 0.92 2.14 -5.69 -5.00 -5.08
C -1.82 1.20 0.76 -1.69 1.93 1.57
C -0.87 0.51 0.26 0.52 4.31 -8.71
C -0.42 0.78 -1.30 -1.73 3.89 0.61
C 0.53 0.21 -2.10 -4.59 -2.03 12.03
C 1.07 -1.02 -1.95 -6.72 1.82 13.51
C 1.90 -1.63 -2.53 11.34 -7.34 -9.27
C 2.59 -3.00 -1.99 3.27 2.98 -12.70
F 2.07 -3.95 -3.04 1.44 1.40 2.32
F 4.02 -3.07 -2.14 -3.79 0.16 1.33
H -0.25 2.28 2.36 1.99 0.85 -1.08
H -0.65 2.86 4.29 0.61 -1.50 -3.24
H -0.51 1.07 3.77 1.73 1.24 -0.62
H -3.49 0.90 1.98 2.93 -1.00 0.72
H -1.77 0.05 2.56 0.04 -2.00 -0.40
H -2.35 2.07 0.32 0.81 -0.67 -0.09
H -0.40 -0.30 0.30 3.22 -6.55 3.02
H -0.92 1.80 -1.75 1.31 -2.58 1.11
H 0.60 0.46 -2.94 1.16 5.17 -13.07
H 0.95 -1.53 -0.64 -0.05 1.40 -3.54
H 2.15 -1.22 -3.64 0.05 -1.37 2.43
H 2.05 -3.19 -1.26 -3.03 -2.57 7.79